Enthalpies of homolysis of O=C(O)C1CCN(C2CC2)CC1 (calculated, gas phase, 298.15 K, ±2 kJ/mol)

bond  radicals formed                                enthalpy of homolysis (kJ/mol)
C-H   O=C(O)C1CCN(C2[CH]C2)CC1 + hydrogen atom, [H]  461
O-H   [O]C(=O)C1CCN(C2CC2)CC1 + hydrogen atom, [H]   457
C-O   O=[C]C1CCN(C2CC2)CC1 + hydroxyl radical, [OH]  457
C-H   O=C(O)C1[CH]CN(C2CC2)CC1 + hydrogen atom, [H]  425
C-H   O=C(O)C1CCN([C]2CC2)CC1 + hydrogen atom, [H]   417
C-N   O=C(O)C1CC[N]CC1 + [CH]1CC1                    387
C-H   O=C(O)C1C[CH]N(C2CC2)CC1 + hydrogen atom, [H]  387
C-C   O=[C]O + [CH]1CCN(C2CC2)CC1                    385
C-H   O=C(O)[C]1CCN(C2CC2)CC1 + hydrogen atom, [H]   380